# Effects of one substituent (computed, gas phase, 298.15 K, machine-learned potential, ±0.5 kcal/mol)

## Bond dissociation enthalpy

| substituent | molecule | product | bond dissociation enthalpy (kcal/mol) |
| --- | --- | --- | --- |
| acetamido | CC(=O)NCC(=S)CF | CC(=O)N[CH]C(=S)CF + [H] | 68.9 |
| trifluoromethoxy | FCC(=S)COC(F)(F)F | FCC(=S)[CH]OC(F)(F)F + [H] | 78.1 |
| 4-chlorophenyl | FCC(=S)Cc1ccc(Cl)cc1 | FCC(=S)[CH]c1ccc(Cl)cc1 + [H] | 79.2 |
| methoxymethyl | COCCC(=S)CF | COC[CH]C(=S)CF + [H] | 82.0 |
| formyl | O=CCC(=S)CF | O=C[CH]C(=S)CF + [H] | 82.5 |
| H | CC(=S)CF | [CH2]C(=S)CF + [H] | 82.8 |

## Deprotonation enthalpy

| substituent | molecule | product | deprotonation enthalpy (kcal/mol) |
| --- | --- | --- | --- |
| methylsulfonyl | CN(C)CC(N)CS(C)(=O)=O | CN(C)CC([NH-])CS(C)(=O)=O | 374.7 |
| acetamido | CC(=O)NCC(N)CN(C)C | CC(=O)NCC([NH-])CN(C)C | 378.9 |
| cyano | CN(C)CC(N)CC#N | CN(C)CC([NH-])CC#N | 380.5 |
| hydroxy | CN(C)CC(N)CO | CN(C)CC([NH-])CO | 382.2 |
| formyl | CN(C)CC(N)CC=O | CN(C)CC([NH-])CC=O | 385.2 |
| chloro | CN(C)CC(N)CCl | CN(C)CC([NH-])CCl | 386.1 |
| aminomethyl | CN(C)CC(N)CCN | CN(C)CC([NH-])CCN | 387.0 |
| fluoro | CN(C)CC(N)CF | CN(C)CC([NH-])CF | 388.6 |
| amino | CN(C)CC(N)CN | CN(C)CC([NH-])CN | 388.8 |
| phenyl | CN(C)CC(N)Cc1ccccc1 | CN(C)CC([NH-])Cc1ccccc1 | 389.2 |
| tert-butyl | CN(C)CC(N)CC(C)(C)C | CN(C)CC([NH-])CC(C)(C)C | 389.5 |
| ethynyl | C#CCC(N)CN(C)C | C#CCC([NH-])CN(C)C | 390.2 |
| vinyl | C=CCC(N)CN(C)C | C=CCC([NH-])CN(C)C | 390.8 |
| isopropyl | CC(C)CC(N)CN(C)C | CC(C)CC([NH-])CN(C)C | 391.8 |
| cyclopropyl | CN(C)CC(N)CC1CC1 | CN(C)CC([NH-])CC1CC1 | 392.2 |
| methoxy | COCC(N)CN(C)C | COCC([NH-])CN(C)C | 392.3 |
| ethyl | CCCC(N)CN(C)C | CCCC([NH-])CN(C)C | 393.1 |
| dimethylamino | CN(C)CC(N)CN(C)C | CN(C)CC([NH-])CN(C)C | 393.5 |
| H | CC(N)CN(C)C | CC([NH-])CN(C)C | 393.8 |
| methyl | CCC(N)CN(C)C | CCC([NH-])CN(C)C | 394.1 |

## Oxime formation with NO

| substituent | molecule | product | reaction enthalpy (kcal/mol) |
| --- | --- | --- | --- |
| acetoxy | CC(=O)OCC(=O)CCCO | CC(=O)OCC(CCCO)=NO + O | -11.7 |
| H | CC(=O)CCCO | CC(CCCO)=NO + O | -11.4 |
| carboxy | O=C(O)CC(=O)CCCO | O=C(O)CC(CCCO)=NO + O | -10.5 |
| dimethylamino | CN(C)CC(=O)CCCO | CN(C)CC(CCCO)=NO + O | -10.1 |
| isopropenyl | C=C(C)CC(=O)CCCO | C=C(C)CC(CCCO)=NO + O | -10.0 |
| 4-(trifluoromethyl)phenyl | O=C(CCCO)Cc1ccc(C(F)(F)F)cc1 | OCCCC(Cc1ccc(C(F)(F)F)cc1)=NO + O | -10.0 |
| hydroxymethyl | O=C(CCO)CCCO | OCCCC(CCO)=NO + O | -9.9 |
| methylthio | CSCC(=O)CCCO | CSCC(CCCO)=NO + O | -9.6 |